## Computed deprotonation enthalpy by substituent (gas phase, 298.15 K, from a machine-learned potential, ±0.5 kcal/mol)

substituent: molecule; product; deprotonation enthalpy (kcal/mol)
acetyl: CC(=O)COC(=O)CS(C)(=O)=O; CC(=O)[CH-]OC(=O)CS(C)(=O)=O; 349.1
formyl: CS(=O)(=O)CC(=O)OCC=O; CS(=O)(=O)CC(=O)O[CH-]C=O; 344.2
carbamoyl: CS(=O)(=O)CC(=O)OCC(N)=O; CS(=O)(=O)CC(=O)O[CH-]C(N)=O; 360.7
nitro: CS(=O)(=O)CC(=O)OC[N+](=O)[O-]; CS(=O)(=O)CC(=O)O[CH-][N+](=O)[O-]; 341.8
carboxy: CS(=O)(=O)CC(=O)OCC(=O)O; CS(=O)(=O)CC(=O)O[CH-]C(=O)O; 354.9
cyano: CS(=O)(=O)CC(=O)OCC#N; CS(=O)(=O)CC(=O)O[CH-]C#N; 354.3
methylsulfonyl: CS(=O)(=O)COC(=O)CS(C)(=O)=O; CS(=O)(=O)[CH-]OC(=O)CS(C)(=O)=O; 355.4
methoxycarbonyl: COC(=O)COC(=O)CS(C)(=O)=O; COC(=O)[CH-]OC(=O)CS(C)(=O)=O; 354.6